Reaction enthalpies from bond strengths, calculated (isolated molecules, 298.15 K, bond dissociation enthalpies in kcal/mol, from a machine-learned potential, ±0.5 kcal/mol)

COCC=CC=Nc1ccco1 + hydrogen, [H][H] -> COCC=CC=N + furan, c1ccoc1: ΔH -3.4 kcal/mol
  broken: N-C in COCC=CC=Nc1ccco1 103.2, H-H in hydrogen, [H][H] 104.1
  formed: N-H in COCC=CC=N 90.8, C-H in furan, c1ccoc1 119.9

CC(=O)NC1CCCCO1 + ammonia, N -> methylamine, CN + O=CNC1CCCCO1: ΔH 17.2 kcal/mol
  broken: C-C in CC(=O)NC1CCCCO1 88.2, N-H in ammonia, N 107.2
  formed: C-N in methylamine, CN 84.2, C-H in O=CNC1CCCCO1 94.0